**Dissociation curves (calculated, gas phase, molecules kept rigid in the shapes that they have in contact, zero with the same shapes far apart, ±0.1 kcal/mol)**

**C#CC[P@@H]C and S, C···S**

distance (Å): energy (kcal/mol)
3.39: -1.5
3.59: -2.8
3.79: -3.1
3.99: -2.9
4.19: -2.6
4.49: -2.0
4.79: -1.5
5.29: -0.9
5.79: -0.5
6.79: -0.2
7.79: -0.1
9.79: 0.0

**N and O=c1cccc[nH]1, N···H**

1.55: -4.8
1.75: -9.6
1.95: -10.7
2.15: -10.1
2.35: -8.9
2.65: -6.8
2.95: -5.0
3.45: -3.0
3.95: -1.7
4.95: -0.7
5.95: -0.3
7.95: -0.1

**C=C(C)CCF and C#N, C···C**

3.11: -3.5
3.31: -4.6
3.51: -4.8
3.71: -4.7
3.91: -4.3
4.21: -3.6
4.51: -2.9
5.01: -2.0
5.51: -1.3
6.51: -0.7
7.51: -0.4
9.51: -0.1

**C[C@@H](Br)C(N)=O and COC=O, H···O**

1.54: -3.0
1.74: -8.0
1.94: -9.0
2.14: -8.5
2.34: -7.3
2.64: -5.5
2.94: -4.1
3.44: -2.5
3.94: -1.6
4.94: -0.7
5.94: -0.4
7.94: -0.1